**Isomers, computed (isolated molecules, 298.15 K)**

C11H12O2 (±0.2 kcal/mol)

isomer	enthalpy above the lowest of these (kcal/mol)
COc1ccccc1/C=C\C(C)=O	4.8
COc1ccccc1/C=C/C(C)=O	0.0

C5H5N3O2 (±0.2 kcal/mol)

isomer	enthalpy above the lowest of these (kcal/mol)
O/N=C\c1cc(O)cnn1	1.8
O/N=C/c1cc(O)cnn1	0.0

C13H15NO2 (±0.3 kcal/mol)

isomer	enthalpy above the lowest of these (kcal/mol)
C=C[C@@H](N/C=C/Oc1ccccc1)[C@H]1CO1	3.2
C=C[C@@H](N/C=C/Oc1ccccc1)[C@@H]1CO1	2.1
C=C[C@@H](N/C=C\Oc1ccccc1)[C@H]1CO1	0.2
C=C[C@@H](N/C=C\Oc1ccccc1)[C@@H]1CO1	0.0

C4H9NO3S (±0.4 kcal/mol)

isomer	enthalpy above the lowest of these (kcal/mol)
C[S@@](=O)/C(CCO)=N\O	37.9
CS(=O)(=O)[C@@H]1CCNO1	27.7
CS(=O)(=O)CO/C=C\N	13.4
C[S@@](=O)COC(=O)CN	0.0